Reaction enthalpies from bond strengths (computed, isolated molecules, 298.15 K, bond dissociation enthalpies in kcal/mol, ±0.5 kcal/mol)

O=C(O)CC(=O)c1ccc([N+](=O)[O-])cc1 + Cl -> O=C(O)CCl + O=Cc1ccc([N+](=O)[O-])cc1
Broken: C-C in O=C(O)CC(=O)c1ccc([N+](=O)[O-])cc1 78.6, Cl-H in Cl 103.0
Formed: C-Cl in O=C(O)CCl 75.9, C-H in O=Cc1ccc([N+](=O)[O-])cc1 91.4
ΔH = 181.6 - 167.3 = 14.3 kcal/mol

C=CCCCC#N + C -> C=CCCC + CC#N
Broken: C-C in C=CCCCC#N 84.3, C-H in C 104.7
Formed: C-C in C=CCCC 89.7, C-H in CC#N 96.3
ΔH = 189.0 - 186.0 = 3.0 kcal/mol